Bond strengths, calculated (isolated molecules, 298.15 K, some bonds left out, ±3 kJ/mol)

**CP(C)CN(CO)C1COC1**

bond  radicals formed                                 bond dissociation enthalpy (kJ/mol)
C-P   [CH3] (methyl radical) + C[P]CN(CO)C1COC1       316
C-P   C[P]C + [CH2]N(CO)C1COC1                        270
C-N   [CH2]P(C)C + OC[N]C1COC1                        313
C-N   CP(C)C[N]C1COC1 + [CH2]O                        332
C-O   [CH2]N(CP(C)C)C1COC1 + [OH] (hydroxyl radical)  384
C-N   CP(C)C[N]CO + [CH]1COC1                         339
C-H   [CH2]P(C)CN(CO)C1COC1 + [H] (hydrogen atom)     407
C-H   CP(C)[CH]N(CO)C1COC1 + [H] (hydrogen atom)      366
C-H   CP(C)CN([CH]O)C1COC1 + [H] (hydrogen atom)      394
O-H   CP(C)CN(C[O])C1COC1 + [H] (hydrogen atom)       440
C-H   CP(C)CN(CO)[C]1COC1 + [H] (hydrogen atom)       389
C-H   CP(C)CN(CO)C1[CH]OC1 + [H] (hydrogen atom)      400

**CP(C)CN(c1ccc(N=Nc2ccccn2)s1)C1CCCS1**

bond  radicals formed                                                 bond dissociation enthalpy (kJ/mol)
C-P   [CH3] (methyl radical) + C[P]CN(c1ccc(N=Nc2ccccn2)s1)C1CCCS1    318
C-P   C[P]C + [CH2]N(c1ccc(N=Nc2ccccn2)s1)C1CCCS1                     259
C-N   [CH2]P(C)C + c1ccc(N=Nc2ccc([N]C3CCCS3)s2)nc1                   215
C-N   CP(C)C[N]C1CCCS1 + [c]1ccc(N=Nc2ccccn2)s1                       399
C-N   CP(C)CN(c1cc[c]s1)C1CCCS1 + [N]=Nc1ccccn1                       310
C-N   CP(C)CN(c1ccc(N=[N])s1)C1CCCS1 + [c]1ccccn1                     293
C-N   CP(C)C[N]c1ccc(N=Nc2ccccn2)s1 + [CH]1CCCS1                      214
C-H   [CH2]P(C)CN(c1ccc(N=Nc2ccccn2)s1)C1CCCS1 + [H] (hydrogen atom)  407
C-H   CP(C)[CH]N(c1ccc(N=Nc2ccccn2)s1)C1CCCS1 + [H] (hydrogen atom)   376
C-H   CP(C)CN(c1[c]cc(N=Nc2ccccn2)s1)C1CCCS1 + [H] (hydrogen atom)    479
C-H   CP(C)CN(c1c[c]c(N=Nc2ccccn2)s1)C1CCCS1 + [H] (hydrogen atom)    487
C-H   CP(C)CN(c1ccc(N=Nc2[c]cccn2)s1)C1CCCS1 + [H] (hydrogen atom)    478
C-H   CP(C)CN(c1ccc(N=Nc2c[c]ccn2)s1)C1CCCS1 + [H] (hydrogen atom)    469
C-H   CP(C)CN(c1ccc(N=Nc2cc[c]cn2)s1)C1CCCS1 + [H] (hydrogen atom)    475
C-H   CP(C)CN(c1ccc(N=Nc2ccc[c]n2)s1)C1CCCS1 + [H] (hydrogen atom)    444
C-H   CP(C)CN([C]1CCCS1)c1ccc(N=Nc2ccccn2)s1 + [H] (hydrogen atom)    361
C-H   CP(C)CN(c1ccc(N=Nc2ccccn2)s1)C1[CH]CCS1 + [H] (hydrogen atom)   403
C-H   CP(C)CN(c1ccc(N=Nc2ccccn2)s1)C1C[CH]CS1 + [H] (hydrogen atom)   407
C-H   CP(C)CN(c1ccc(N=Nc2ccccn2)s1)C1CC[CH]S1 + [H] (hydrogen atom)   380

**CP(C)CN(c1cccnc1)C(C)(Br)C1CCC([N+](=O)[O-])C1**

bond  radicals formed                                                           bond dissociation enthalpy (kJ/mol)
C-P   [CH3] (methyl radical) + C[P]CN(c1cccnc1)C(C)(Br)C1CCC([N+](=O)[O-])C1    317
C-P   C[P]C + [CH2]N(c1cccnc1)C(C)(Br)C1CCC([N+](=O)[O-])C1                     278
C-N   [CH2]P(C)C + CC(Br)([N]c1cccnc1)C1CCC([N+](=O)[O-])C1                     282
C-N   CP(C)C[N]C(C)(Br)C1CCC([N+](=O)[O-])C1 + [c]1cccnc1                       388
C-N   CP(C)C[N]c1cccnc1 + C[C](Br)C1CCC([N+](=O)[O-])C1                         295
C-C   CP(C)CN([C](Br)C1CCC([N+](=O)[O-])C1)c1cccnc1 + [CH3] (methyl radical)    347
C-Br  C[C](C1CCC([N+](=O)[O-])C1)N(CP(C)C)c1cccnc1 + [Br] (bromine atom)        282
C-C   C[C](Br)N(CP(C)C)c1cccnc1 + O=[N+]([O-])C1C[CH]CC1                        348
C-H   [CH2]P(C)CN(c1cccnc1)C(C)(Br)C1CCC([N+](=O)[O-])C1 + [H] (hydrogen atom)  411
C-H   CP(C)[CH]N(c1cccnc1)C(C)(Br)C1CCC([N+](=O)[O-])C1 + [H] (hydrogen atom)   376
C-H   CP(C)CN(c1[c]ccnc1)C(C)(Br)C1CCC([N+](=O)[O-])C1 + [H] (hydrogen atom)    472
C-H   CP(C)CN(c1c[c]cnc1)C(C)(Br)C1CCC([N+](=O)[O-])C1 + [H] (hydrogen atom)    471
C-H   CP(C)CN(c1cc[c]nc1)C(C)(Br)C1CCC([N+](=O)[O-])C1 + [H] (hydrogen atom)    450
C-H   CP(C)CN(c1[c]nccc1)C(C)(Br)C1CCC([N+](=O)[O-])C1 + [H] (hydrogen atom)    452
C-H   CP(C)CN(c1cccnc1)C(C)(Br)[C]1CCC([N+](=O)[O-])C1 + [H] (hydrogen atom)    396
C-H   CP(C)CN(c1cccnc1)C(C)(Br)C1[CH]CC([N+](=O)[O-])C1 + [H] (hydrogen atom)   414
C-H   CP(C)CN(c1cccnc1)C(C)(Br)C1C[CH]C([N+](=O)[O-])C1 + [H] (hydrogen atom)   407
C-H   CP(C)CN(c1cccnc1)C(C)(Br)C1CC[C]([N+](=O)[O-])C1 + [H] (hydrogen atom)    391
C-H   CP(C)CN(c1cccnc1)C(C)(Br)C1[CH]C([N+](=O)[O-])CC1 + [H] (hydrogen atom)   412

**CP(C)COC#CC(=NO)c1nnn[nH]1**

bond  radicals formed                                        bond dissociation enthalpy (kJ/mol)
C-P   [CH3] (methyl radical) + C[P]COC#CC(=NO)c1nnn[nH]1     319
C-P   C[P]C + [CH2]OC#CC(=NO)c1nnn[nH]1                      310
C-O   [CH2]P(C)C + [O]C#CC(=NO)c1nnn[nH]1                    174
C-O   CP(C)C[O] + [C]#CC(=NO)c1nnn[nH]1                      458
C-C   [C]#COCP(C)C + ON=[C]c1nnn[nH]1                        534
N-O   CP(C)COC#CC(=[N])c1nnn[nH]1 + [OH] (hydroxyl radical)  283
C-C   CP(C)COC#C[C]=NO + [c]1nnn[nH]1                        491
C-H   [CH2]P(C)COC#CC(=NO)c1nnn[nH]1 + [H] (hydrogen atom)   414
C-H   CP(C)[CH]OC#CC(=NO)c1nnn[nH]1 + [H] (hydrogen atom)    401
O-H   CP(C)COC#CC(=N[O])c1nnn[nH]1 + [H] (hydrogen atom)     360
N-H   CP(C)COC#CC(=NO)C1=NN=N[N]1 + [H] (hydrogen atom)      446

**CP(C)COC(=O)c1ccccc1**

bond  radicals formed                                 bond dissociation enthalpy (kJ/mol)
C-P   [CH3] (methyl radical) + C[P]COC(=O)c1ccccc1    318
C-P   C[P]C + [CH2]OC(=O)c1ccccc1                     299
C-O   [CH2]P(C)C + [O]C(=O)c1ccccc1                   347
C-O   CP(C)C[O] + O=[C]c1ccccc1                       389
C-C   CP(C)CO[C]=O + [c]1ccccc1 (phenyl radical)      450
C-H   [CH2]P(C)COC(=O)c1ccccc1 + [H] (hydrogen atom)  413
C-H   CP(C)[CH]OC(=O)c1ccccc1 + [H] (hydrogen atom)   398
C-H   CP(C)COC(=O)c1[c]cccc1 + [H] (hydrogen atom)    475
C-H   CP(C)COC(=O)c1c[c]ccc1 + [H] (hydrogen atom)    473
C-H   CP(C)COC(=O)c1cc[c]cc1 + [H] (hydrogen atom)    472

**CP(C)COC(=O)c1cnc(C=O)c(S(C)(=O)=O)c1NN**

bond  radicals formed                                                    bond dissociation enthalpy (kJ/mol)
C-P   [CH3] (methyl radical) + C[P]COC(=O)c1cnc(C=O)c(S(C)(=O)=O)c1NN    319
C-P   C[P]C + [CH2]OC(=O)c1cnc(C=O)c(S(C)(=O)=O)c1NN                     301
C-O   CP(C)C[O] + CS(=O)(=O)c1c(C=O)ncc([C]=O)c1NN                       391
C-C   CP(C)CO[C]=O + CS(=O)(=O)c1c(NN)[c]cnc1C=O                         439
C-C   CP(C)COC(=O)c1cn[c]c(S(C)(=O)=O)c1NN + [CH]=O (formyl radical)     375
C-S   CP(C)COC(=O)c1cnc(C=O)[c]c1NN + C[S](=O)=O                         311
C-S   CP(C)COC(=O)c1cnc(C=O)c([S](=O)=O)c1NN + [CH3] (methyl radical)    310
C-N   CP(C)COC(=O)c1[c]c(S(C)(=O)=O)c(C=O)nc1 + [NH]N                    376
N-N   CP(C)COC(=O)c1cnc(C=O)c(S(C)(=O)=O)c1[NH] + [NH2] (amino radical)  280
C-H   [CH2]P(C)COC(=O)c1cnc(C=O)c(S(C)(=O)=O)c1NN + [H] (hydrogen atom)  409
C-H   CP(C)[CH]OC(=O)c1cnc(C=O)c(S(C)(=O)=O)c1NN + [H] (hydrogen atom)   399
C-H   CP(C)COC(=O)c1[c]nc(C=O)c(S(C)(=O)=O)c1NN + [H] (hydrogen atom)    453
C-H   CP(C)COC(=O)c1cnc([C]=O)c(S(C)(=O)=O)c1NN + [H] (hydrogen atom)    366
C-H   [CH2]S(=O)(=O)c1c(C=O)ncc(C(=O)OCP(C)C)c1NN + [H] (hydrogen atom)  435
N-H   CP(C)COC(=O)c1cnc(C=O)c(S(C)(=O)=O)c1[N]N + [H] (hydrogen atom)    360
N-H   CP(C)COC(=O)c1cnc(C=O)c(S(C)(=O)=O)c1N[NH] + [H] (hydrogen atom)   354